Geometry (calculated, isolated molecules, Å, at the energy minimum)

C[C@H](c1ccc(S(N)(=O)=O)cc1)C1CNNC1, C11H17N3O2S

Rotational constants (GHz): 1.103, 0.176, 0.168

34
C[C@H](c1ccc(S(N)(=O)=O)cc1)C1CNNC1 C11H17N3O2S
C 0.1152 2.3149 -2.8541
H 0.5931 -0.7053 -2.0170
H 1.9682 2.2977 -3.7081
H -1.9682 -1.3865 -0.4432
C 0.4677 -0.3778 2.3774
C 0.2252 0.4878 1.3202
N 1.0654 1.8685 -3.8727
H 0.2237 3.3836 -2.6763
C -0.1699 -1.6134 2.4039
H 0.4818 0.0150 -4.1308
C -1.6480 2.3329 -0.3636
H 2.1914 -3.5483 3.6948
C -1.2793 -1.1060 0.3431
N 1.3325 -3.6905 3.1846
C -1.0506 -1.9835 1.3958
H -1.0208 2.8963 0.3285
H -2.5650 2.0638 0.1586
H 2.1115 0.1454 -1.7607
H -0.8947 2.1337 -3.2331
N 1.2487 0.4656 -3.6480
H 1.0279 1.9889 -0.9237
S 0.1306 -2.7154 3.7422
H -1.5579 -2.9362 1.4471
C -0.6466 0.1357 0.2867
C 1.1173 0.2338 -2.1971
H -1.5668 0.5627 -1.5681
C -0.9162 1.0847 -0.8577
C 0.3672 1.4502 -1.6069
H 1.0377 -4.6556 3.1659
H -1.9067 2.9883 -1.1945
O -1.0265 -3.5374 3.8958
O 0.6671 -1.9451 4.8179
H 1.1283 -0.1002 3.1857
H 0.7168 1.4516 1.3070

C[C@H](c1ccc(S(N)(=O)=O)cc1)c1cnsn1, C10H11N3O2S2

Rotational constants (GHz): 0.921, 0.170, 0.161

28
C[C@H](c1ccc(S(N)(=O)=O)cc1)c1cnsn1 C10H11N3O2S2
H 2.6016 1.7150 1.0652
C 1.6612 -2.2318 2.1754
S 1.7092 -1.0565 4.2323
H 1.1673 -1.1612 -1.9132
O -3.1290 0.6044 -3.4153
C 1.9569 -0.8741 1.8685
N 2.0121 -0.1068 2.9454
H -1.0199 -0.6079 -2.9569
C 2.1449 -0.3181 0.4836
H 2.6125 -1.1014 -0.1173
H 3.1959 1.2639 -0.5379
H -2.0283 1.7916 0.4360
C 0.7990 -0.0095 -0.1422
N 1.4994 -2.4747 3.4627
C 0.4652 -0.5238 -1.3915
H -4.9921 0.4761 -0.8389
H 0.1439 1.2277 1.4885
C -1.6477 0.6004 -1.3077
S -3.2014 0.9842 -2.0411
C -1.3294 1.1348 -0.0615
C -0.7581 -0.2227 -1.9824
H -4.5787 -0.7593 -1.9070
N -4.2464 -0.0365 -1.2861
C 3.0491 0.9132 0.4821
C -0.1095 0.8238 0.5170
O -3.5627 2.3038 -1.6339
H 4.0179 0.6779 0.9195
H 1.5673 -3.0325 1.4568

C[C@H](c1ccc2c(c1)CCN2)[C@H]1N[C@H]2SCC[C@@]2(C(N)=O)S1, C16H21N3OS2

Rotational constants (GHz): 0.402, 0.172, 0.152

43
C[C@H](c1ccc2c(c1)CCN2)[C@H]1N[C@H]2SCC[C@@]2(C(N)=O)S1 C16H21N3OS2
H 2.9384 2.2396 2.3023
C -0.5234 -0.8133 -1.8961
H 0.7533 2.6436 -3.6250
H 0.1871 -1.6144 -2.0575
H 1.1973 -0.2957 5.8266
H 1.9720 -1.5234 2.6285
H -1.5660 3.2013 -3.3334
C 1.6854 -0.7754 1.8897
N 1.0073 -0.4821 4.8578
N 0.9446 -1.4185 0.8222
H 0.8722 -0.7730 0.0417
C -1.4595 1.3062 -2.5715
C -2.3659 1.2725 -1.5214
H -3.0162 0.1510 0.1792
C -1.1226 -3.3643 -0.4501
C 2.4580 1.7531 1.4605
C -1.3855 -1.9990 0.1852
H -0.2965 -2.6468 1.9281
H 2.6546 2.3083 0.5463
H -1.8379 -3.5575 -1.2479
H -0.1410 0.0069 -4.8430
C 0.9657 1.5739 1.7076
C -1.4192 -0.8663 -0.8168
S -0.8982 -0.3752 2.4584
H 0.0139 2.3834 -5.2186
H 0.2692 -1.1290 4.6398
H 1.3189 0.3363 -3.9033
H 0.5447 2.4428 2.2106
H -0.1174 -3.4227 -0.8630
C -0.3619 -1.7551 1.3033
C 0.7810 0.3135 2.5528
C -2.3260 0.1826 -0.6534
S 3.1574 0.0724 1.2754
H 0.4370 1.4313 0.7640
H -2.3642 -2.0361 0.6705
C -0.5410 0.2709 -2.7537
C 0.0011 2.0705 -4.1778
N -1.3364 2.2552 -3.5924
H -3.0867 2.0652 -1.3747
C 1.2084 0.5603 4.0047
C 0.2602 0.5678 -3.9957
O 1.7551 1.5918 4.3434
H -1.2176 -4.1523 0.2967

C[C@H](c1ccc2c(c1)CCN2)[C@H]1N[C@@H]2SCC[C@@]2(C(N)=O)S1, C16H21N3OS2

Rotational constants (GHz): 0.481, 0.133, 0.120

43
C[C@H](c1ccc2c(c1)CCN2)[C@H]1N[C@@H]2SCC[C@@]2(C(N)=O)S1 C16H21N3OS2
S -1.4964 0.4247 -2.7836
H 1.0866 -0.2378 -2.1772
H 0.5859 0.4841 0.0483
H 2.4580 -0.7870 4.6868
H 0.2767 -0.4261 5.6240
C 2.2537 1.6686 -3.9881
C 1.7878 -1.6453 4.8003
C -0.9606 -1.0689 1.0515
H -0.6717 -1.6735 -0.9630
C 0.5847 -1.7479 2.7738
H -1.8829 0.1988 4.0869
S 2.4732 1.6976 -2.1502
H 1.4744 -3.4769 3.6733
C -0.2749 2.8770 -3.0316
H -3.5058 -0.8908 -0.1227
C -1.1979 0.3925 -0.9549
H 0.7639 -2.3128 0.7111
H 0.9318 -0.0104 -4.4446
H 2.1244 -2.2474 5.6399
H -1.9400 1.0427 -0.4874
H 2.3128 2.6961 -4.3354
H 3.0558 1.0887 -4.4357
H -2.5738 0.1782 1.7267
C -1.3021 -0.3489 3.3573
H -0.2849 2.9001 -0.9991
O -0.3113 3.5130 -4.0699
N 0.3970 -1.2055 4.9972
H 0.4504 1.5299 -5.1948
C 0.8656 1.0676 -4.3045
C -1.6876 -0.3704 2.0189
H 2.6659 -2.4014 2.9357
C -2.7852 -1.5314 -0.6319
H -3.0330 -1.5438 -1.6934
C 0.1881 -1.7648 1.4485
C -1.3609 -1.0315 -0.4069
C 0.8995 0.8176 -1.9507
N -0.5634 3.4129 -1.8248
C 1.7260 -2.4312 3.4823
H -0.6543 4.4127 -1.7989
H -2.8984 -2.5407 -0.2409
C -0.1566 -1.0439 3.7232
C 0.0323 1.3617 -3.0708
N 0.1476 0.9735 -0.7249

C[C@H](c1ccc2cc3ncncc3cc2c1)c1conn1, C16H12N4O

Rotational constants (GHz): 0.961, 0.133, 0.128

33
C[C@H](c1ccc2cc3ncncc3cc2c1)c1conn1 C16H12N4O
O 4.6641 0.7861 -1.9268
C -2.4352 -2.0880 0.8121
H 2.8118 1.0588 2.0653
H -5.4469 -4.0237 -0.3397
C 0.8889 1.3483 -0.0289
H -2.6109 -3.3642 2.5636
C -3.0455 -1.8274 -0.4441
H 2.8373 -0.1349 -1.6556
C -0.7833 -0.3715 0.3955
H -0.8642 -1.5668 2.1818
C 0.2659 1.6029 -1.2926
C -1.3190 -1.3604 1.2203
C 2.5328 2.0762 1.7928
C -0.8296 0.9054 -1.6995
C 3.2588 1.7606 -0.5567
H 3.3973 2.7147 1.9610
C 2.1166 2.1568 0.3265
H 0.6838 2.3719 -1.9301
N -4.1464 -2.5414 -0.8501
C 0.3653 0.3856 0.7833
N 4.4205 2.5062 -0.6255
N -4.0741 -3.7949 1.2009
H 0.8078 0.1733 1.7471
H 1.7229 2.4048 2.4424
C -3.0315 -3.1178 1.5937
H 1.8927 3.2037 0.0990
H -1.2911 1.1132 -2.6554
N 5.2483 1.9747 -1.4035
C 3.4509 0.7024 -1.3785
H -2.9919 -0.6502 -2.2248
C -1.3966 -0.1114 -0.8722
C -2.5182 -0.8391 -1.2709
C -4.5811 -3.4540 -0.0306

C[C@H](c1ccc2cc3nnccc3cc2c1)C1CCNCC1, C19H21N3

Rotational constants (GHz): 0.796, 0.114, 0.110

43
C[C@H](c1ccc2cc3nnccc3cc2c1)C1CCNCC1 C19H21N3
H 3.8186 -3.4051 1.0189
C 1.2360 -0.1305 3.0484
H 1.2275 -1.0571 -1.0636
C -4.3052 1.4869 -1.4387
N 4.3838 -2.1674 -0.6185
C -0.0414 0.0906 0.9198
H 0.8020 -1.0850 3.3507
H 0.6036 0.6649 3.4409
C -3.9372 0.3567 -0.7078
C -2.6568 0.2523 -0.1728
H -3.2075 4.4808 -2.6160
H 2.6919 -0.0985 -0.8504
H 1.5724 -2.1287 1.1212
H -1.3748 3.2375 -1.2664
C -3.8467 3.6343 -2.4039
H 2.2147 -0.0442 3.5156
C -2.0865 2.4358 -1.1107
H -2.9566 -1.6900 0.7332
N -5.5917 1.5251 -1.9313
H -4.6688 -0.4277 -0.5673
C -5.1313 3.5896 -2.8518
C 4.3071 -2.4394 0.8095
C 3.5200 -1.3365 1.5001
C 2.2216 -1.0578 -0.6143
H 2.5380 -3.1319 -1.0626
H 4.0559 -0.3906 1.3785
H 5.3188 -2.4871 1.2114
H 3.1605 -2.0254 -2.2952
C -1.7130 1.3133 -0.3729
H -5.5658 4.3884 -3.4336
C -3.3711 2.5377 -1.6474
H 0.2994 1.9928 0.0407
H 4.9697 -2.8563 -1.0693
C -2.2462 -0.8878 0.5834
C 1.3359 -0.0300 1.5244
N -5.9911 2.5432 -2.6136
C -0.4093 1.1877 0.1963
H -0.7055 -1.8364 1.6789
H 1.8798 0.8879 1.2780
C 3.0573 -2.1726 -1.2206
C 2.1185 -1.2006 0.9044
H 3.4658 -1.5552 2.5669
C -0.9923 -0.9637 1.1073